Computed deprotonation enthalpies (isolated molecules, 298.15 K, from a machine-learned potential, ±1.9 kJ/mol)

C=CCN(C)C(=O)CS

ion formed: atom, deprotonation enthalpy (kJ/mol)
- C=CCN(C)C(=O)C[S-]: S, 1436.3
- C=CCN(C)C(=O)[CH-]S: C, 1522.6

OCc1c[nH]c(O)n1

- [O-]c1nc(CO)c[nH]1: O, 1415.2
- OCc1c[n-]c(O)n1: N, 1431.0
- [O-]Cc1c[nH]c(O)n1: O, 1571.8

CCCNC(=O)C(N)N

- CCC[N-]C(=O)C(N)N: N, 1488.0
- CCCNC(=O)C([NH-])N: N, 1571.7
- CCCNC(=O)[C-](N)N: C, 1584.8

OB(O)CF

- [O-]B(O)CF: O, 1488.1

CC(=O)OCC(=O)S

- CC(=O)OCC(=O)[S-]: S, 1373.6
- CC(=O)O[CH-]C(=O)S: C, 1468.6
- [CH2-]C(=O)OCC(=O)S: C, 1491.0

OCCc1ccccn1 (2-(2-hydroxyethyl)pyridine)

- [O-]CCc1ccccn1: O, 1555.8

OCC1CCC(Cl)C1

- [O-]CC1CCC(Cl)C1: O, 1535.4